**Enthalpies of homolysis (computed, isolated molecules, 298.15 K, machine-learned potential, ±0.5 kcal/mol)**

O=C(O)C1C=CCC=C1

| bond | radicals formed | enthalpy of homolysis (kcal/mol) |
| --- | --- | --- |
| C-C | O=[C]O + [CH]1C=CCC=C1 | 66.5 |
| C-H | O=C(O)[C]1C=CCC=C1 + [H] (hydrogen atom) | 69.0 |
| C-H | O=C(O)C1C=C[CH]C=C1 + [H] (hydrogen atom) | 76.2 |
| C-O | O=[C]C1C=CCC=C1 + [OH] (hydroxyl radical) | 108.4 |
| O-H | [O]C(=O)C1C=CCC=C1 + [H] (hydrogen atom) | 109.3 |
| C-H | O=C(O)C1C=[C]CC=C1 + [H] (hydrogen atom) | 110.3 |
| C-H | O=C(O)C1[C]=CCC=C1 + [H] (hydrogen atom) | 111.3 |

O=C(O)CC1C=CCC=C1

| bond | radicals formed | enthalpy of homolysis (kcal/mol) |
| --- | --- | --- |
| C-C | [CH2]C(=O)O + [CH]1C=CCC=C1 | 61.5 |
| C-H | O=C(O)C[C]1C=CCC=C1 + [H] (hydrogen atom) | 75.7 |
| C-H | O=C(O)CC1C=C[CH]C=C1 + [H] (hydrogen atom) | 76.0 |
| C-C | O=[C]O + [CH2]C1C=CCC=C1 | 94.0 |
| C-H | O=C(O)[CH]C1C=CCC=C1 + [H] (hydrogen atom) | 94.7 |
| C-O | O=[C]CC1C=CCC=C1 + [OH] (hydroxyl radical) | 109.2 |
| O-H | [O]C(=O)CC1C=CCC=C1 + [H] (hydrogen atom) | 109.7 |
| C-H | O=C(O)CC1C=[C]CC=C1 + [H] (hydrogen atom) | 109.8 |
| C-H | O=C(O)CC1[C]=CCC=C1 + [H] (hydrogen atom) | 110.6 |

O=CC1C=CC(C2CCC2)C=C1

| bond | radicals formed | enthalpy of homolysis (kcal/mol) |
| --- | --- | --- |
| C-C | [CH]=O (formyl radical) + [CH]1C=CC(C2CCC2)C=C1 | 58.7 |
| C-C | O=CC1C=C[CH]C=C1 + [CH]1CCC1 | 66.9 |
| C-H | O=C[C]1C=CC(C2CCC2)C=C1 + [H] (hydrogen atom) | 67.8 |
| C-H | O=CC1C=C[C](C2CCC2)C=C1 + [H] (hydrogen atom) | 75.4 |
| C-H | O=[C]C1C=CC(C2CCC2)C=C1 + [H] (hydrogen atom) | 89.6 |
| C-H | O=CC1C=CC([C]2CCC2)C=C1 + [H] (hydrogen atom) | 98.8 |
| C-H | O=CC1C=CC(C2C[CH]C2)C=C1 + [H] (hydrogen atom) | 100.2 |
| C-H | O=CC1C=CC(C2[CH]CC2)C=C1 + [H] (hydrogen atom) | 100.4 |
| C-H | O=CC1C=[C]C(C2CCC2)C=C1 + [H] (hydrogen atom) | 110.0 |
| C-H | O=CC1[C]=CC(C2CCC2)C=C1 + [H] (hydrogen atom) | 110.3 |

O=CC1C=CC(Cl)C=C1

| bond | radicals formed | enthalpy of homolysis (kcal/mol) |
| --- | --- | --- |
| C-C | [CH]=O (formyl radical) + ClC1C=C[CH]C=C1 | 56.7 |
| C-Cl | O=CC1C=C[CH]C=C1 + [Cl] (chlorine atom) | 60.4 |
| C-H | O=C[C]1C=CC(Cl)C=C1 + [H] (hydrogen atom) | 68.4 |
| C-H | O=CC1C=C[C](Cl)C=C1 + [H] (hydrogen atom) | 76.0 |
| C-H | O=[C]C1C=CC(Cl)C=C1 + [H] (hydrogen atom) | 89.6 |
| C-H | O=CC1[C]=CC(Cl)C=C1 + [H] (hydrogen atom) | 111.0 |
| C-H | O=CC1C=[C]C(Cl)C=C1 + [H] (hydrogen atom) | 111.9 |

O=CC1C=CC([N+](=O)[O-])C=C1

| bond | radicals formed | enthalpy of homolysis (kcal/mol) |
| --- | --- | --- |
| C-N | O=CC1C=C[CH]C=C1 + O=[N+][O-] | 36.1 |
| C-C | [CH]=O (formyl radical) + O=[N+]([O-])C1C=C[CH]C=C1 | 57.8 |
| C-H | O=C[C]1C=CC([N+](=O)[O-])C=C1 + [H] (hydrogen atom) | 69.6 |
| C-H | O=CC1C=C[C]([N+](=O)[O-])C=C1 + [H] (hydrogen atom) | 73.5 |
| C-H | O=[C]C1C=CC([N+](=O)[O-])C=C1 + [H] (hydrogen atom) | 89.9 |
| C-H | O=CC1[C]=CC([N+](=O)[O-])C=C1 + [H] (hydrogen atom) | 111.2 |
| C-H | O=CC1C=[C]C([N+](=O)[O-])C=C1 + [H] (hydrogen atom) | 111.9 |

O=[N+]([O-])C1C=CC(c2ccc(F)cc2)C=C1

| bond | radicals formed | enthalpy of homolysis (kcal/mol) |
| --- | --- | --- |
| C-N | O=[N+][O-] + Fc1ccc(C2C=C[CH]C=C2)cc1 | 37.4 |
| C-H | O=[N+]([O-])C1C=C[C](c2ccc(F)cc2)C=C1 + [H] (hydrogen atom) | 71.6 |
| C-H | O=[N+]([O-])[C]1C=CC(c2ccc(F)cc2)C=C1 + [H] (hydrogen atom) | 73.7 |
| C-C | O=[N+]([O-])C1C=C[CH]C=C1 + Fc1cc[c]cc1 | 79.9 |
| C-H | O=[N+]([O-])C1C=[C]C(c2ccc(F)cc2)C=C1 + [H] (hydrogen atom) | 111.1 |
| C-H | O=[N+]([O-])C1[C]=CC(c2ccc(F)cc2)C=C1 + [H] (hydrogen atom) | 111.6 |
| C-H | O=[N+]([O-])C1C=CC(c2[c]cc(F)cc2)C=C1 + [H] (hydrogen atom) | 112.9 |
| C-H | O=[N+]([O-])C1C=CC(c2c[c]c(F)cc2)C=C1 + [H] (hydrogen atom) | 115.2 |
| C-F | O=[N+]([O-])C1C=CC(c2cc[c]cc2)C=C1 + [F] (fluorine atom) | 126.6 |

O=[N+]([O-])c1ccc(C2C=CC(F)C=C2)cc1

| bond | radicals formed | enthalpy of homolysis (kcal/mol) |
| --- | --- | --- |
| C-H | O=[N+]([O-])c1ccc([C]2C=CC(F)C=C2)cc1 + [H] (hydrogen atom) | 71.0 |
| C-N | O=[N+][O-] + FC1C=CC(c2cc[c]cc2)C=C1 | 73.8 |
| C-H | O=[N+]([O-])c1ccc(C2C=C[C](F)C=C2)cc1 + [H] (hydrogen atom) | 76.1 |
| C-C | O=[N+]([O-])c1cc[c]cc1 + FC1C=C[CH]C=C1 | 79.5 |
| C-F | O=[N+]([O-])c1ccc(C2C=C[CH]C=C2)cc1 + [F] (fluorine atom) | 89.1 |
| C-H | O=[N+]([O-])c1ccc(C2[C]=CC(F)C=C2)cc1 + [H] (hydrogen atom) | 110.8 |
| C-H | O=[N+]([O-])c1ccc(C2C=[C]C(F)C=C2)cc1 + [H] (hydrogen atom) | 111.6 |
| C-H | O=[N+]([O-])c1c[c]c(C2C=CC(F)C=C2)cc1 + [H] (hydrogen atom) | 113.4 |
| C-H | O=[N+]([O-])c1[c]cc(C2C=CC(F)C=C2)cc1 + [H] (hydrogen atom) | 115.4 |

OC1C=CC(CF)C=C1

| bond | radicals formed | enthalpy of homolysis (kcal/mol) |
| --- | --- | --- |
| C-C | OC1C=C[CH]C=C1 + [CH2]F | 67.4 |
| C-O | [OH] (hydroxyl radical) + FCC1C=C[CH]C=C1 | 71.4 |
| C-H | O[C]1C=CC(CF)C=C1 + [H] (hydrogen atom) | 72.6 |
| C-H | OC1C=C[C](CF)C=C1 + [H] (hydrogen atom) | 76.1 |
| C-H | OC1C=CC([CH]F)C=C1 + [H] (hydrogen atom) | 100.2 |
| O-H | [O]C1C=CC(CF)C=C1 + [H] (hydrogen atom) | 106.8 |
| C-H | OC1C=[C]C(CF)C=C1 + [H] (hydrogen atom) | 109.9 |
| C-H | OC1[C]=CC(CF)C=C1 + [H] (hydrogen atom) | 111.1 |
| C-F | [CH2]C1C=CC(O)C=C1 + [F] (fluorine atom) | 113.6 |